**Calculated reaction enthalpies from bond strengths (isolated molecules, 298.15 K, bond dissociation enthalpies in kJ/mol, from a machine-learned potential, ±2 kJ/mol)**

C=CC(NC=COC)C(N)=O + N (ammonia) -> NN (hydrazine) + C=CC(C=O)NC=COC: ΔH 221.7 kJ/mol
  broken: N-C in C=CC(NC=COC)C(N)=O 427.1, N-H in N (ammonia) 448.6
  formed: N-N in NN (hydrazine) 273.5, C-H in C=CC(C=O)NC=COC 380.5